Bond dissociation enthalpies (computed, gas phase, 298.15 K, some bonds left out, ±0.02 eV):

CC(=O)CC=NCC(C)C:

bond	radicals formed	bond dissociation enthalpy (eV)
C-H	[CH2]C(C)CN=CCC(C)=O + [H]	4.405
C-H	C[C](C)CN=CCC(C)=O + [H]	4.229
C-H	CC(=O)C[C]=NCC(C)C + [H]	4.191
C-H	[CH2]C(=O)CC=NCC(C)C + [H]	4.176
C-C	C[CH]CN=CCC(C)=O + [CH3]	3.880
C-H	CC(=O)CC=N[CH]C(C)C + [H]	3.749
C-C	[CH3] + CC(C)CN=CC[C]=O	3.692
C-H	CC(=O)[CH]C=NCC(C)C + [H]	3.688
C-C	[CH2]C(C)=O + [CH]=NCC(C)C	3.640
C-C	[CH2]N=CCC(C)=O + C[CH]C	3.339
C-N	CC(=O)CC=[N] + [CH2]C(C)C	3.319
C-C	C[C]=O + [CH2]C=NCC(C)C	3.116

OCN1CCOC(C(F)(F)F)C1:

bond	radicals formed	bond dissociation enthalpy (eV)
C-F	OCN1CCOC([C](F)F)C1 + [F]	5.524
O-H	[O]CN1CCOC(C(F)(F)F)C1 + [H]	4.564
C-H	OCN1C[CH]OC(C(F)(F)F)C1 + [H]	4.247
C-H	OCN1CCO[C](C(F)(F)F)C1 + [H]	4.185
C-C	OCN1C[CH]OCC1 + F[C](F)F	4.158
C-H	O[CH]N1CCOC(C(F)(F)F)C1 + [H]	4.087
C-H	OCN1[CH]COC(C(F)(F)F)C1 + [H]	4.041
C-O	[OH] + [CH2]N1CCOC(C(F)(F)F)C1	3.952
C-N	[CH2]O + FC(F)(F)C1C[N]CCO1	3.587